**Geometry, computed (isolated molecules, Å, at the energy minimum)**

43
C11H25BrN2O3Si
C 1.84 -2.41 -0.17
H 0.71 1.59 -3.42
C 1.01 -0.84 0.86
H -0.44 -0.82 2.98
H -2.46 1.00 2.02
C 2.22 -1.06 -3.45
H -0.96 -1.30 -3.34
H 1.64 -3.10 -0.99
H 1.59 1.91 -1.93
H -0.48 2.20 1.08
C 1.82 -0.90 -0.46
H 1.76 -0.98 -4.43
N -1.85 0.64 2.74
H 3.13 -0.46 -3.44
H -0.78 0.08 0.11
H -2.02 -0.19 4.65
H -1.36 -1.05 -1.64
H -1.63 3.36 -1.35
H -1.38 -2.17 1.11
H -0.46 -2.49 -2.13
C 0.74 1.36 -2.35
H 0.04 1.59 3.15
C -1.08 -0.45 2.16
H 1.69 -0.70 1.71
H -2.37 -2.02 2.39
H -0.69 3.47 -2.86
Br 3.56 -0.02 -0.38
O 0.71 -2.26 0.71
H 0.12 3.68 -1.29
H 1.14 1.72 0.60
C -2.67 0.22 3.87
Si 1.02 -0.50 -2.14
H -3.43 -0.53 3.62
N -1.95 -1.50 1.63
C 0.32 1.49 1.28
C -0.19 0.06 1.03
H 2.74 -2.72 0.37
C -0.59 -1.42 -2.32
H 2.51 -2.10 -3.30
O -0.47 1.75 -1.73
C -0.67 3.14 -1.81
H -3.18 1.09 4.29
O 0.82 1.66 2.59
SMILES: CN[C@@H](N)[C@@H](CO)[C@H]1OC[C@@]1(Br)[Si](C)(C)COC

39
C11H21N5O2
C 0.13 1.87 -0.92
H -1.10 -1.00 -1.33
H -0.89 -3.65 0.32
C -2.10 1.14 -1.81
O 0.03 3.08 -0.86
C 2.50 1.86 -1.38
H 3.28 0.49 -2.92
C -0.98 -0.98 0.75
H 0.58 -3.46 4.17
H -3.45 2.45 -2.78
H 4.35 1.77 -0.51
C -1.02 0.27 1.62
H -1.11 -2.74 2.69
N -0.18 -2.35 2.58
H 0.01 0.59 1.84
H 2.42 2.93 -1.20
N -0.67 -0.46 -0.58
N -0.03 -3.13 0.21
H 4.14 2.10 -2.83
N 1.26 1.20 -1.21
O -2.43 0.19 -2.49
H 1.79 -2.82 3.05
H -2.78 1.08 0.67
C -1.70 1.28 0.70
H -1.53 0.12 2.56
N 3.67 1.13 -0.90
H -1.98 -1.45 0.76
H 1.21 0.20 -1.12
H 1.03 -1.59 1.09
C 3.50 1.37 -2.35
C 0.03 -2.03 1.17
H 0.74 -3.78 0.35
H 0.84 -4.25 2.61
H -1.54 2.32 0.96
H -1.90 3.20 -2.28
H -3.12 2.87 -1.07
C -1.08 0.94 -0.67
C 0.80 -3.28 3.12
C -2.69 2.50 -2.01
SMILES: CN[C@@H](N)[C@H]1CC[C@@](C(C)=O)(C(=O)N[C@@H]2CN2)N1

39
C11H21N5O2
H -0.32 -3.50 0.21
H -2.52 -1.71 0.41
H -0.25 0.21 1.90
O 0.87 3.62 0.29
H -2.27 -2.18 3.30
C 1.52 0.76 -1.86
N 1.11 0.98 0.49
O -2.46 1.10 -0.14
C 0.71 -3.18 0.05
H 3.26 -2.70 -0.92
H -3.88 -1.81 1.64
H -0.39 1.72 -2.37
H 1.13 -3.79 -0.75
C -2.23 -0.46 2.20
N 2.98 -1.78 -1.22
C 2.02 0.32 -0.48
C -1.30 3.76 -0.67
H 0.15 -1.28 0.36
H 2.51 -1.88 -2.11
N -1.83 -1.84 2.46
H -2.83 0.04 2.94
C -0.08 1.49 -0.20
H -2.02 3.84 0.14
C 0.02 1.00 -1.67
H 2.51 -1.36 0.74
H -0.99 4.76 -0.97
H 1.59 1.79 0.87
H 1.72 0.04 -2.64
H 2.01 1.69 -2.13
N -1.21 0.32 1.60
C -2.85 -1.56 1.43
N 0.73 -1.77 -0.31
C 2.06 -1.19 -0.26
C -0.09 3.03 -0.16
H -1.80 3.23 -1.47
H -0.53 0.07 -1.77
H 3.03 0.67 -0.31
C -1.38 0.96 0.42
H 1.27 -3.39 0.98
SMILES: CN[C@@H](N)[C@H]1CC[C@@](C(C)=O)(C(=O)N[C@H]2CN2)N1

41
C15H22N4
H 4.84 -0.74 -1.00
H -1.77 2.29 -2.22
H -3.50 -1.66 0.84
H -0.38 2.29 -1.12
C -0.29 0.26 -2.87
H -4.00 1.71 2.04
C -1.33 1.79 -1.36
C 4.24 1.97 0.71
H -1.77 -2.13 2.10
H 0.65 -2.37 2.50
C -0.66 -0.37 -0.55
H -0.08 -0.79 -3.07
N -1.13 0.38 -1.68
H -0.83 0.67 -3.71
H 1.42 -0.05 -0.99
H -2.01 1.87 -0.52
H 2.66 1.36 2.10
C 3.35 1.11 1.31
H -4.58 0.41 0.17
C 3.48 -0.16 0.67
N -3.57 -1.25 -1.18
C -3.49 0.77 1.87
C 4.44 -0.02 -0.30
C -1.07 -1.67 1.42
H 0.66 0.79 -2.78
H -3.41 -2.24 -1.35
H -3.01 -0.73 -1.85
C 0.71 -0.52 -0.32
C -3.09 -0.91 0.15
H -3.92 0.01 2.54
H 2.87 -1.71 2.00
N 4.90 1.27 -0.26
C 1.20 -1.24 0.77
H 4.45 3.00 0.90
C 2.69 -1.40 0.97
H 3.06 -2.21 0.34
H -2.44 0.89 2.13
C 0.29 -1.81 1.64
H 5.62 1.65 -0.85
N -3.61 0.42 0.46
C -1.58 -0.96 0.33
SMILES: CN[C@@H](N)c1ccc(Cc2cc[nH]c2)cc1N(C)C

17
C4H8N4O
H -0.27 -2.38 -1.63
N 0.69 2.03 0.81
H -1.24 1.46 -1.10
H 0.99 -0.39 -1.06
C 0.61 0.73 0.68
C -1.16 -1.87 -1.25
C 0.12 0.07 -0.58
H -0.52 -1.41 0.63
C 1.38 0.96 2.59
H -1.85 -2.62 -0.87
O 1.21 2.19 2.10
H 0.20 1.64 -1.86
N -0.48 0.96 -1.54
N 1.04 0.02 1.78
H -1.63 -1.34 -2.08
N -0.86 -0.92 -0.18
H 1.77 0.88 3.58
SMILES: CN[C@@H](N)c1ncon1